A relaxed molecule: calculated positions (Å); atoms in the order of the SMILES, hydrogens last

Positions:
N1 -2.644 0.609 -0.061
C2 -1.357 0.550 0.344
O3 -1.078 0.432 1.532
C4 -0.311 0.637 -0.742
C5 0.646 -0.565 -0.753
B6 1.728 -0.639 0.405
O7 2.932 -1.200 0.077
O8 1.536 -0.195 1.667
H9 -3.368 0.560 0.632
H10 -2.888 0.709 -1.027
H11 -0.803 0.738 -1.710
H12 0.244 1.561 -0.567
H13 1.178 -0.572 -1.705
H14 0.061 -1.490 -0.741
H15 3.505 -1.241 0.846
H16 0.620 0.110 1.802

Bonds of each atom but hydrogen, with their lengths:
N1: C2 1.351, H9 1.003, H10 1.001
C2: N1 1.351, O3 1.226, C4 1.510
O3: C2 1.226
C4: C2 1.510, C5 1.536, H11 1.091, H12 1.092
C5: C4 1.536, B6 1.587, H13 1.091, H14 1.095
B6: C5 1.587, O7 1.368, O8 1.352
O7: B6 1.368, H15 0.960
O8: B6 1.352, H16 0.975

Double bond: C2=O3

SMILES: NC(=O)CCB(O)O